**Calculated effects of one substituent (gas phase, 298.15 K, ±2 kJ/mol)**

Bond dissociation enthalpy

substituent	molecule	product	bond dissociation enthalpy (kJ/mol)
vinyl	C=CCOC=O	[CH2]C=C + [O]C=O	319
methylsulfinyl	CS(=O)COC=O	[CH2]S(C)=O + [O]C=O	364
acetamido	CC(=O)NCOC=O	[CH2]NC(C)=O + [O]C=O	371
carboxymethyl	O=COCCC(=O)O	[O]C=O + [CH2]CC(=O)O	382
cyanomethyl	N#CCCOC=O	[CH2]CC#N + [O]C=O	383
2-oxopropyl	CC(=O)CCOC=O	[CH2]CC(C)=O + [O]C=O	384
benzyl	O=COCCc1ccccc1	[O]C=O + [CH2]Cc1ccccc1	388
aminomethyl	NCCOC=O	[CH2]CN + [O]C=O	389

Hydrolysis of the C(=O)-N bond with O

substituent	molecule	product	reaction enthalpy (kJ/mol)
bromo	O=C(O)COC(=O)NCBr	NCBr + O=C(O)COC(=O)O	21
methoxy	COCNC(=O)OCC(=O)O	COCN + O=C(O)COC(=O)O	37
hydroxy	O=C(O)COC(=O)NCO	NCO + O=C(O)COC(=O)O	39
methyl	CCNC(=O)OCC(=O)O	CCN + O=C(O)COC(=O)O	41
cyclopropyl	O=C(O)COC(=O)NCC1CC1	NCC1CC1 + O=C(O)COC(=O)O	42
ethyl	CCCNC(=O)OCC(=O)O	CCCN + O=C(O)COC(=O)O	45
aminomethyl	NCCNC(=O)OCC(=O)O	NCCN + O=C(O)COC(=O)O	46
isopropyl	CC(C)CNC(=O)OCC(=O)O	CC(C)CN + O=C(O)COC(=O)O	46